Reaction enthalpies from bond strengths (computed, isolated molecules, 298.15 K, bond dissociation enthalpies in kJ/mol, ±2 kJ/mol):

COc1nc(C#N)c[nH]1 + Cl (hydrogen chloride) → N#Cc1c[nH]c(Cl)n1 + CO (methanol); broken C-O in COc1nc(C#N)c[nH]1 467.3, Cl-H in Cl (hydrogen chloride) 431.1; formed C-Cl in N#Cc1c[nH]c(Cl)n1 413.6, O-H in CO (methanol) 438.1; ΔH 898.4 - 851.7 = 46.7 kJ/mol

[N-]=[N+]=CC(=O)Cc1cccs1 + [H][H] (hydrogen) → CC(=O)C=[N+]=[N-] + c1ccsc1 (thiophene); broken C-C in [N-]=[N+]=CC(=O)Cc1cccs1 430.5, H-H in [H][H] (hydrogen) 435.4; formed C-H in CC(=O)C=[N+]=[N-] 401.6, C-H in c1ccsc1 (thiophene) 493.2; ΔH 865.9 - 894.8 = -28.9 kJ/mol